Computed bond lengths and angles (isolated molecules, atoms numbered as in the SMILES, hydrogens last)

COc1ccc(-c2cccc(/C=C/F)c2)cc1

| bond | length (Å) |
| --- | --- |
| C1-O2 | 1.414 |
| O2-C3 | 1.359 |
| C3:C4 | 1.396 |
| C4:C5 | 1.382 |
| C5:C6 | 1.401 |
| C6-C7 | 1.478 |
| C7:C8 | 1.399 |
| C8:C9 | 1.388 |
| C9:C10 | 1.389 |
| C10:C11 | 1.396 |
| C11-C12 | 1.467 |
| C12=C13 | 1.328 |
| C13-F14 | 1.342 |
| C11:C15 | 1.397 |
| C6:C16 | 1.392 |
| C16:C17 | 1.394 |
| C17:C3 | 1.391 |
| C15:C7 | 1.394 |

| angle | value (degrees) |
| --- | --- |
| C1-O2-C3 | 116.9 |
| O2-C3-C4 | 115.8 |
| O2-C3-C17 | 124.6 |
| C4-C3-C17 | 119.6 |
| C3-C4-C5 | 120.1 |
| C4-C5-C6 | 121.2 |
| C5-C6-C7 | 120.9 |
| C5-C6-C16 | 117.8 |
| C7-C6-C16 | 121.2 |
| C6-C7-C8 | 120.7 |
| C6-C7-C15 | 120.6 |
| C8-C7-C15 | 118.7 |
| C7-C8-C9 | 120.4 |
| C8-C9-C10 | 120.4 |

COc1ccc(-c2cccc(/C=C\F)c2)cc1

| bond | length (Å) |
| --- | --- |
| C1-O2 | 1.414 |
| O2-C3 | 1.359 |
| C3:C4 | 1.396 |
| C4:C5 | 1.382 |
| C5:C6 | 1.401 |
| C6-C7 | 1.478 |
| C7:C8 | 1.398 |
| C8:C9 | 1.389 |
| C9:C10 | 1.388 |
| C10:C11 | 1.399 |
| C11-C12 | 1.464 |
| C12=C13 | 1.331 |
| C13-F14 | 1.343 |
| C11:C15 | 1.399 |
| C6:C16 | 1.392 |
| C16:C17 | 1.393 |
| C17:C3 | 1.391 |
| C15:C7 | 1.395 |

| angle | value (degrees) |
| --- | --- |
| C1-O2-C3 | 116.8 |
| O2-C3-C4 | 115.9 |
| O2-C3-C17 | 124.5 |
| C4-C3-C17 | 119.6 |
| C3-C4-C5 | 120.1 |
| C4-C5-C6 | 121.3 |
| C5-C6-C7 | 121.1 |
| C5-C6-C16 | 117.8 |
| C7-C6-C16 | 121.1 |
| C6-C7-C8 | 120.8 |
| C6-C7-C15 | 120.2 |
| C8-C7-C15 | 118.9 |
| C7-C8-C9 | 120.4 |
| C8-C9-C10 | 120.2 |

COc1ccc(/C=C/c2cccc(C)c2)cc1

| bond | length (Å) |
| --- | --- |
| C1-O2 | 1.414 |
| O2-C3 | 1.359 |
| C3:C4 | 1.390 |
| C4:C5 | 1.394 |
| C5:C6 | 1.393 |
| C6-C7 | 1.462 |
| C7=C8 | 1.343 |
| C8-C9 | 1.464 |
| C9:C10 | 1.402 |
| C10:C11 | 1.385 |
| C11:C12 | 1.394 |
| C12:C13 | 1.391 |
| C13-C14 | 1.503 |
| C13:C15 | 1.395 |
| C6:C16 | 1.405 |
| C16:C17 | 1.379 |
| C17:C3 | 1.399 |
| C15:C9 | 1.397 |

| angle | value (degrees) |
| --- | --- |
| C1-O2-C3 | 116.8 |
| O2-C3-C4 | 124.7 |
| O2-C3-C17 | 115.7 |
| C4-C3-C17 | 119.6 |
| C3-C4-C5 | 119.3 |
| C4-C5-C6 | 122.1 |
| C5-C6-C7 | 119.1 |
| C5-C6-C16 | 117.4 |
| C7-C6-C16 | 123.5 |
| C6-C7-C8 | 126.4 |
| C7-C8-C9 | 126.1 |
| C8-C9-C10 | 123.3 |
| C8-C9-C15 | 118.6 |
| C10-C9-C15 | 118.2 |

COc1ccc(/C=C\c2cccc([SiH3])c2)cc1

| bond | length (Å) |
| --- | --- |
| C1-O2 | 1.414 |
| O2-C3 | 1.359 |
| C3:C4 | 1.393 |
| C4:C5 | 1.392 |
| C5:C6 | 1.393 |
| C6-C7 | 1.472 |
| C7=C8 | 1.344 |
| C8-C9 | 1.473 |
| C9:C10 | 1.396 |
| C10:C11 | 1.391 |
| C11:C12 | 1.389 |
| C12:C13 | 1.402 |
| C13-Si14 | 1.863 |
| C13:C15 | 1.396 |
| C6:C16 | 1.401 |
| C16:C17 | 1.383 |
| C17:C3 | 1.396 |
| C15:C9 | 1.400 |

| angle | value (degrees) |
| --- | --- |
| C1-O2-C3 | 116.9 |
| O2-C3-C4 | 124.4 |
| O2-C3-C17 | 115.9 |
| C4-C3-C17 | 119.7 |
| C3-C4-C5 | 119.6 |
| C4-C5-C6 | 121.6 |
| C5-C6-C7 | 122.2 |
| C5-C6-C16 | 117.8 |
| C7-C6-C16 | 119.9 |
| C6-C7-C8 | 127.7 |
| C7-C8-C9 | 127.6 |
| C8-C9-C10 | 119.7 |
| C8-C9-C15 | 121.8 |
| C10-C9-C15 | 118.4 |